## Reaction enthalpies from bond strengths, computed (isolated molecules, 298.15 K, bond dissociation enthalpies in kJ/mol, from a machine-learned potential, ±2 kJ/mol)

CC(=O)c1c[nH]c(C(=O)O)n1 + F (hydrogen fluoride) -> CF (fluoromethane) + O=Cc1c[nH]c(C(=O)O)n1
Broken: C-C in CC(=O)c1c[nH]c(C(=O)O)n1 369.4, F-H in F (hydrogen fluoride) 570.3
Formed: C-F in CF (fluoromethane) 461.5, C-H in O=Cc1c[nH]c(C(=O)O)n1 386.7
ΔH = 939.7 - 848.2 = 91.5 kJ/mol

CC(=O)c1c[nH]c(C(F)(F)F)n1 + N (ammonia) -> NC(=O)c1c[nH]c(C(F)(F)F)n1 + C (methane)
Broken: C-C in CC(=O)c1c[nH]c(C(F)(F)F)n1 371.3, N-H in N (ammonia) 448.6
Formed: C-N in NC(=O)c1c[nH]c(C(F)(F)F)n1 435.9, C-H in C (methane) 438.0
ΔH = 819.9 - 873.9 = -54.0 kJ/mol

CC(=O)c1c[nH]c(C(N)=O)n1 + CCl (chloromethane) -> CC(N)=O (acetamide) + CC(=O)c1c[nH]c(Cl)n1
Broken: C-C in CC(=O)c1c[nH]c(C(N)=O)n1 465.4, C-Cl in CCl (chloromethane) 349.7
Formed: C-C in CC(N)=O (acetamide) 366.9, C-Cl in CC(=O)c1c[nH]c(Cl)n1 413.4
ΔH = 815.1 - 780.3 = 34.8 kJ/mol

CC(=O)c1c[nH]c(Cc2ccccc2)n1 + Cl (hydrogen chloride) -> O=C(CCl)c1c[nH]c(Cc2ccccc2)n1 + [H][H] (hydrogen)
Broken: C-H in CC(=O)c1c[nH]c(Cc2ccccc2)n1 400.8, Cl-H in Cl (hydrogen chloride) 431.1
Formed: C-Cl in O=C(CCl)c1c[nH]c(Cc2ccccc2)n1 315.6, H-H in [H][H] (hydrogen) 435.4
ΔH = 831.9 - 751.0 = 80.9 kJ/mol